Bond strengths (calculated, gas phase, 298.15 K, machine-learned potential, ±0.02 eV)

**OCOCC(F)(F)F**

bond: radicals formed | bond dissociation enthalpy (eV)
C-F: OCOC[C](F)F + [F] | 5.513
O-H: [O]COCC(F)(F)F + [H] | 4.563
C-O: [OH] + [CH2]OCC(F)(F)F | 4.298
C-H: O[CH]OCC(F)(F)F + [H] | 4.242
C-H: OCO[CH]C(F)(F)F + [H] | 4.209
C-C: [CH2]OCO + F[C](F)F | 4.141
C-O: [CH2]O + [O]CC(F)(F)F | 3.919
C-O: [O]CO + [CH2]C(F)(F)F | 3.660

**C#CCC(O)(O)C1CO1**

C-H: [C]#CCC(O)(O)C1CO1 + [H] | 5.786
C-C: [C]#C + [CH2]C(O)(O)C1CO1 | 5.476
O-H: C#CCC([O])(O)C1CO1 + [H] | 4.728
C-H: C#CCC(O)(O)[C]1CO1 + [H] | 4.575
C-H: C#CCC(O)(O)C1[CH]O1 + [H] | 4.553
C-O: C#CC[C](O)C1CO1 + [OH] | 4.256
C-C: C#CC[C](O)O + [CH]1CO1 | 4.120
C-H: C#C[CH]C(O)(O)C1CO1 + [H] | 3.952
C-C: C#C[CH2] + O[C](O)C1CO1 | 3.350

**c1snc2c1CC2**

C-H: [c]1snc2c1CC2 + [H] | 5.040
C-H: [CH]1Cc2csnc21 + [H] | 4.074
C-H: [CH]1Cc2nscc21 + [H] | 4.055

**CNc1ccncc1O**

C-H: CNc1[c]cncc1O + [H] | 4.917
C-O: CNc1[c]cncc1 + [OH] | 4.842
C-H: CNc1c[c]ncc1O + [H] | 4.668
C-H: CNc1ccn[c]c1O + [H] | 4.614
C-N: C[NH] + Oc1[c]ccnc1 | 4.510
C-H: [CH2]Nc1ccncc1O + [H] | 3.970
N-H: C[N]c1ccncc1O + [H] | 3.735
O-H: CNc1ccncc1[O] + [H] | 3.404
C-N: [CH3] + [NH]c1ccncc1O | 3.059